Proton affinities (calculated, isolated molecules, 298.15 K, machine-learned potential, ±2 kJ/mol):

CP(C)CCC1CCC([Si](C)(C)C)CNC1

| ion formed | atom | proton affinity (kJ/mol) |
| --- | --- | --- |
| CP(C)CCC1CCC([Si](C)(C)C)C[NH2+]C1 | N | 1009.8 |
| C[PH+](C)CCC1CCC([Si](C)(C)C)CNC1 | P | 983.2 |

C=CCCOC(=O)CC(N)=O

| ion formed | atom | proton affinity (kJ/mol) |
| --- | --- | --- |
| C=CCCOC(=O)CC(N)=[OH+] | O | 910.4 |

CC(=O)Nc1csc(CO)n1

| ion formed | atom | proton affinity (kJ/mol) |
| --- | --- | --- |
| CC(=O)Nc1csc(CO)[nH+]1 | N | 938.7 |
| CC(=[OH+])Nc1csc(CO)n1 | O | 918.1 |

C=Cc1ncc(OC)cn1

| ion formed | atom | proton affinity (kJ/mol) |
| --- | --- | --- |
| C=Cc1ncc(OC)c[nH+]1 | N | 925.7 |
| C=Cc1ncc([OH+]C)cn1 | O | 740.9 |

COCC=CC(=O)CN

| ion formed | atom | proton affinity (kJ/mol) |
| --- | --- | --- |
| COCC=CC(=O)C[NH3+] | N | 935.1 |
| COCC=CC(=[OH+])CN | O | 900.0 |

C=CCOCC=CC1CO1

| ion formed | atom | proton affinity (kJ/mol) |
| --- | --- | --- |
| C=CC[OH+]CC=CC1CO1 | O | 889.3 |

NC(C=O)C(=O)OCc1ccccc1

| ion formed | atom | proton affinity (kJ/mol) |
| --- | --- | --- |
| [NH3+]C(C=O)C(=O)OCc1ccccc1 | N | 917.8 |
| NC(C=O)C(=[OH+])OCc1ccccc1 | O | 874.0 |